## Calculated acidities (gas phase, 298.15 K, machine-learned potential, ±0.5 kcal/mol)

### COC(=O)C1OCC1F

{"ion_formed": "COC(=O)[C-]1OCC1F", "atom": "C", "deprotonation_enthalpy_kcal_per_mol": 365.2}

### O=C(O)C(Cc1ccco1)c1ccncc1

{"ion_formed": "O=C([O-])C(Cc1ccco1)c1ccncc1", "atom": "O", "deprotonation_enthalpy_kcal_per_mol": 333.7}
{"ion_formed": "O=C(O)[C-](Cc1ccco1)c1ccncc1", "atom": "C", "deprotonation_enthalpy_kcal_per_mol": 342.7}

### OCc1ccccc1C(F)(F)F

{"ion_formed": "[O-]Cc1ccccc1C(F)(F)F", "atom": "O", "deprotonation_enthalpy_kcal_per_mol": 364.3}